Bond lengths and angles, computed (isolated molecules, atoms numbered as in the SMILES, hydrogens last)

**C=C(C)/C=C\[C@H]1C[C@@H]1c1ccc(OC)cc1**

| bond | length (Å) |
| --- | --- |
| C1=C2 | 1.340 |
| C2-C3 | 1.503 |
| C2-C4 | 1.471 |
| C4=C5 | 1.342 |
| C5-C6 | 1.471 |
| C6-C7 | 1.500 |
| C7-C8 | 1.502 |
| C8-C9 | 1.482 |
| C9:C10 | 1.390 |
| C10:C11 | 1.396 |
| C11:C12 | 1.390 |
| C12-O13 | 1.361 |
| O13-C14 | 1.413 |
| C12:C15 | 1.396 |
| C15:C16 | 1.383 |
| C8-C6 | 1.524 |
| C16:C9 | 1.401 |
| C1-H17 | 1.081 |
| C1-H18 | 1.082 |
| C3-H19 | 1.091 |
| C3-H20 | 1.088 |
| C3-H21 | 1.091 |
| C4-H22 | 1.085 |
| C5-H23 | 1.085 |
| C6-H24 | 1.082 |
| C7-H25 | 1.081 |
| C7-H26 | 1.080 |
| C8-H27 | 1.082 |
| C10-H28 | 1.083 |
| C11-H29 | 1.079 |
| C14-H30 | 1.092 |
| C14-H31 | 1.085 |
| C14-H32 | 1.092 |
| C15-H33 | 1.081 |
| C16-H34 | 1.082 |

| angle | value (degrees) |
| --- | --- |
| C1-C2-C3 | 121.7 |
| C1-C2-C4 | 122.8 |
| C3-C2-C4 | 115.5 |
| C2-C4-C5 | 126.9 |
| C4-C5-C6 | 126.1 |
| C5-C6-C7 | 120.1 |
| C5-C6-C8 | 119.2 |
| C7-C6-C8 | 59.6 |
| C6-C7-C8 | 61.0 |
| C7-C8-C9 | 122.1 |
| C7-C8-C6 | 59.4 |
| C9-C8-C6 | 119.5 |
| C8-C9-C10 | 120.1 |
| C8-C9-C16 | 122.2 |

**N#C[C@H](N)C(=O)NCS**

| bond | length (Å) |
| --- | --- |
| N1#C2 | 1.156 |
| C2-C3 | 1.473 |
| C3-N4 | 1.455 |
| C3-C5 | 1.537 |
| C5=O6 | 1.215 |
| C5-N7 | 1.349 |
| N7-C8 | 1.439 |
| C8-S9 | 1.818 |
| C3-H10 | 1.091 |
| N4-H11 | 1.010 |
| N4-H12 | 1.012 |
| N7-H13 | 1.008 |
| C8-H14 | 1.085 |
| C8-H15 | 1.085 |
| S9-H16 | 1.338 |

| angle | value (degrees) |
| --- | --- |
| N1-C2-C3 | 175.2 |
| C2-C3-N4 | 113.7 |
| C2-C3-C5 | 109.2 |
| N4-C3-C5 | 112.7 |
| C3-C5-O6 | 121.0 |
| C3-C5-N7 | 114.5 |
| O6-C5-N7 | 124.5 |
| C5-N7-C8 | 119.4 |
| N7-C8-S9 | 114.5 |

**CCCOC(=O)[C@H](O)C(C)(C)C**

| bond | length (Å) |
| --- | --- |
| C1-C2 | 1.522 |
| C2-C3 | 1.509 |
| C3-O4 | 1.444 |
| O4-C5 | 1.331 |
| C5=O6 | 1.209 |
| C5-C7 | 1.517 |
| C7-O8 | 1.409 |
| C7-C9 | 1.549 |
| C9-C10 | 1.527 |
| C9-C11 | 1.528 |
| C9-C12 | 1.526 |
| C1-H13 | 1.088 |
| C1-H14 | 1.088 |
| C1-H15 | 1.091 |
| C2-H16 | 1.092 |
| C2-H17 | 1.091 |
| C3-H18 | 1.090 |
| C3-H19 | 1.088 |
| C7-H20 | 1.093 |
| O8-H21 | 0.965 |
| C10-H22 | 1.090 |
| C10-H23 | 1.088 |
| C10-H24 | 1.091 |
| C11-H25 | 1.087 |
| C11-H26 | 1.091 |
| C11-H27 | 1.090 |
| C12-H28 | 1.091 |
| C12-H29 | 1.090 |
| C12-H30 | 1.089 |

| angle | value (degrees) |
| --- | --- |
| C1-C2-C3 | 112.9 |
| C2-C3-O4 | 107.6 |
| C3-O4-C5 | 115.2 |
| O4-C5-O6 | 124.2 |
| O4-C5-C7 | 113.4 |
| O6-C5-C7 | 122.4 |
| C5-C7-O8 | 107.8 |
| C5-C7-C9 | 112.9 |
| O8-C7-C9 | 111.2 |
| C7-C9-C10 | 111.0 |
| C7-C9-C11 | 107.0 |
| C7-C9-C12 | 110.3 |
| C10-C9-C11 | 108.9 |
| C10-C9-C12 | 109.9 |

**C[Si](C)(C#Cc1[nH]nnc1[N+](=O)[O-])C/N=N/[C@H]1CCCNC1**

| bond | length (Å) |
| --- | --- |
| C1-Si2 | 1.857 |
| Si2-C3 | 1.856 |
| Si2-C4 | 1.841 |
| C4#C5 | 1.217 |
| C5-C6 | 1.413 |
| C6:N7 | 1.356 |
| N7:N8 | 1.341 |
| N8:N9 | 1.301 |
| N9:C10 | 1.345 |
| C10-N11 | 1.439 |
| N11=O12 | 1.217 |
| N11-O13 | 1.227 |
| Si2-C14 | 1.899 |
| C14-N15 | 1.454 |
| N15=N16 | 1.242 |
| N16-C17 | 1.476 |
| C17-C18 | 1.520 |
| C18-C19 | 1.528 |
| C19-C20 | 1.525 |
| C20-N21 | 1.467 |
| N21-C22 | 1.457 |
| C10:C6 | 1.383 |
| C22-C17 | 1.529 |
| C1-H23 | 1.091 |
| C1-H24 | 1.090 |
| C1-H25 | 1.090 |
| C3-H26 | 1.091 |
| C3-H27 | 1.090 |
| C3-H28 | 1.090 |
| N7-H29 | 1.037 |
| C14-H30 | 1.093 |
| C14-H31 | 1.093 |
| C17-H32 | 1.092 |
| C18-H33 | 1.090 |
| C18-H34 | 1.090 |
| C19-H35 | 1.091 |
| C19-H36 | 1.094 |
| C20-H37 | 1.093 |
| C20-H38 | 1.089 |
| N21-H39 | 1.013 |
| C22-H40 | 1.092 |
| C22-H41 | 1.091 |

| angle | value (degrees) |
| --- | --- |
| C1-Si2-C3 | 112.6 |
| C1-Si2-C4 | 107.4 |
| C1-Si2-C14 | 109.4 |
| C3-Si2-C4 | 109.2 |
| C3-Si2-C14 | 109.5 |
| C4-Si2-C14 | 108.7 |
| Si2-C4-C5 | 175.4 |
| C4-C5-C6 | 178.4 |
| C5-C6-N7 | 125.2 |
| C5-C6-C10 | 132.7 |
| N7-C6-C10 | 102.1 |
| C6-N7-N8 | 111.3 |
| N7-N8-N9 | 108.3 |
| N8-N9-C10 | 107.6 |